Calculated proton affinities (gas phase, 298.15 K, machine-learned potential, ±0.5 kcal/mol)

CCc1cccc(C(=O)O)c1-c1ccccc1:

ion formed: atom, proton affinity (kcal/mol)
- CCc1cccc(C(O)=[OH+])c1-c1ccccc1: O, 212.4

NC(=O)c1cccc(Cl)n1:

- NC(=O)c1cccc(Cl)[nH+]1: N, 213.8
- NC(=[OH+])c1cccc(Cl)n1: O, 210.5

COC(=O)c1cc(OC(C)=O)nc(C(=O)OC)n1:

- COC(=O)c1cc(OC(C)=O)nc(C(=O)OC)[nH+]1: N, 225.4
- COC(=O)c1cc(OC(C)=O)[nH+]c(C(=O)OC)n1: N, 221.3
- COC(=O)c1cc(OC(C)=O)nc(C(=[OH+])OC)n1: O, 210.5
- COC(=O)c1nc(OC(C)=O)cc(C(=[OH+])OC)n1: O, 207.5

C#CC(NC(=O)c1ccccc1)C(=O)O:

- C#CC(NC(=[OH+])c1ccccc1)C(=O)O: O, 216.6

C[Si](C)(C)C(N)(C#N)CBr:

- C[Si](C)(C)C([NH3+])(C#N)CBr: N, 210.0
- C[Si](C)(C)C(N)(C#[NH+])CBr: N, 197.1

Oc1ccn[nH]1:

- Oc1cc[nH+][nH]1: N, 217.2
- [OH2+]c1ccn[nH]1: O, 162.0

C=Cc1cccc(S)n1:

- C=Cc1cccc(S)[nH+]1: N, 222.4
- C=Cc1cccc([SH2+])n1: S, 188.6

CC(=O)CC(=O)NCBr:

- CC(=O)CC(=[OH+])NCBr: O, 211.3

C=C(C)CPB(O)O:

- C=C(C)C[PH2+]B(O)O: P, 217.6
- C=C(C)CPB(O)[OH2+]: O, 193.0